**Conformers, calculated (gas phase, atoms numbered as in the SMILES, hydrogens last, from a machine-learned potential, ±0.1 kcal/mol)**

CC(=O)N1CCN(C(N)=O)CC1

{"conformer": "1", "shape": "C1-C2-N4-C5 -178°; C6-N7-C8-N9 -28°; N7-C8-N9-H20 -167°", "energy_above_the_lowest_kcal_per_mol": 0.00}
{"conformer": "2", "shape": "C1-C2-N4-C5 10°; C6-N7-C8-N9 -172°; N7-C8-N9-H20 -166°", "energy_above_the_lowest_kcal_per_mol": 0.33}
{"conformer": "3", "shape": "C1-C2-N4-C5 179°; C6-N7-C8-N9 -174°; N7-C8-N9-H20 -35°", "energy_above_the_lowest_kcal_per_mol": 0.71}
{"conformer": "4", "shape": "C1-C2-N4-C5 -175°; C6-N7-C8-N9 -173°; N7-C8-N9-H20 -167°", "energy_above_the_lowest_kcal_per_mol": 0.96}
{"conformer": "5", "shape": "C1-C2-N4-C5 -178°; C6-N7-C8-N9 1°; N7-C8-N9-H20 30°", "energy_above_the_lowest_kcal_per_mol": 2.37}

Oc1cccc(/C=C/CS)c1

{"conformer": "1", "shape": "H12-O1-C2-C3 180°; C5-C6-C7-C8 168°; C7-C8-C9-S10 -117°; C8-C9-S10-H20 57°", "energy_above_the_lowest_kcal_per_mol": 0.00}
{"conformer": "2", "shape": "H12-O1-C2-C3 0°; C5-C6-C7-C8 171°; C7-C8-C9-S10 -117°; C8-C9-S10-H20 57°", "energy_above_the_lowest_kcal_per_mol": 0.07}
{"conformer": "3", "shape": "H12-O1-C2-C3 0°; C5-C6-C7-C8 -11°; C7-C8-C9-S10 -117°; C8-C9-S10-H20 56°", "energy_above_the_lowest_kcal_per_mol": 0.08}
{"conformer": "4", "shape": "H12-O1-C2-C3 1°; C5-C6-C7-C8 3°; C7-C8-C9-S10 -117°; C8-C9-S10-H20 58°", "energy_above_the_lowest_kcal_per_mol": 0.09}
{"conformer": "5", "shape": "H12-O1-C2-C3 0°; C5-C6-C7-C8 -16°; C7-C8-C9-S10 -115°; C8-C9-S10-H20 -69°", "energy_above_the_lowest_kcal_per_mol": 1.28}